Computed conformers (gas phase, atoms numbered as in the SMILES, hydrogens last, ±0.004 eV)

**C=C[C@H]1CCC[C@@H]1C(C)(C)C**

conformer: shape, relative energy (eV)
1: C1-C2-C3-C4 123°; C6-C7-C8-C9 175°, 0.000
2: C1-C2-C3-C4 5°; C6-C7-C8-C9 -175°, 0.031
3: C1-C2-C3-C4 -118°; C6-C7-C8-C9 175°, 0.046
4: C1-C2-C3-C4 -9°; C6-C7-C8-C9 -61°, 0.134

**O=C(/C=C/CF)CB(O)O**

1: O1-C2-C3-C4 3°; C3-C4-C5-F6 0°; O1-C2-C7-B8 -39°; C2-C7-B8-O9 27°; C7-B8-O9-H17 -3°; hydrogen bond O9-H···O1 1.91 Å, 0.000
2: O1-C2-C3-C4 -176°; C3-C4-C5-F6 131°; O1-C2-C7-B8 -9°; C2-C7-B8-O9 -174°; C7-B8-O9-H17 -179°; hydrogen bond O10-H···O1 1.87 Å, 0.037
3: O1-C2-C3-C4 -176°; C3-C4-C5-F6 -130°; O1-C2-C7-B8 -25°; C2-C7-B8-O9 -163°; C7-B8-O9-H17 -178°; hydrogen bond O10-H···O1 1.88 Å, 0.041
4: O1-C2-C3-C4 177°; C3-C4-C5-F6 -130°; O1-C2-C7-B8 -97°; C2-C7-B8-O9 174°; C7-B8-O9-H17 -180°, 0.341

**C#Cc1ncc(C(F)(F)NC[C@H]2NC[C@@H]3CCCO[C@H]32)cn1**

1: C5-C6-C7-F8 112°; C6-C7-N10-C11 66°; C7-N10-C11-C12 -164°; N10-C11-C12-N13 -49°; C14 on C15 equatorial; C12 on C20 equatorial, 0.000
2: C5-C6-C7-F8 -180°; C6-C7-N10-C11 177°; C7-N10-C11-C12 -179°; N10-C11-C12-N13 56°; C14 on C15 equatorial; C12 on C20 equatorial, 0.044
3: C5-C6-C7-F8 -66°; C6-C7-N10-C11 175°; C7-N10-C11-C12 -88°; N10-C11-C12-N13 177°; C14 on C15 equatorial; C12 on C20 equatorial; hydrogen bond N10-H···O19 2.09 Å, 0.049
4: C5-C6-C7-F8 -6°; C6-C7-N10-C11 -66°; C7-N10-C11-C12 157°; N10-C11-C12-N13 159°; C14 on C15 equatorial; C12 on C20 equatorial, 0.102
5: C5-C6-C7-F8 -9°; C6-C7-N10-C11 -49°; C7-N10-C11-C12 -69°; N10-C11-C12-N13 75°; C14 on C15 equatorial; C12 on C20 equatorial, 0.139

**C#Cc1ncc(C(F)(F)NC[C@H]2NC[C@@H]3CCCO[C@@H]32)cn1**

1: C5-C6-C7-F8 -171°; C6-C7-N10-C11 -64°; C7-N10-C11-C12 -168°; N10-C11-C12-N13 55°; hydrogen bond N10-H···N13 2.26 Å, 0.000
2: C5-C6-C7-F8 -58°; C6-C7-N10-C11 173°; C7-N10-C11-C12 -90°; N10-C11-C12-N13 -176°; C14 on C15 equatorial; C12 on C20 axial; hydrogen bond N10-H···O19 2.18 Å, 0.008
3: C5-C6-C7-F8 10°; C6-C7-N10-C11 -63°; C7-N10-C11-C12 -89°; N10-C11-C12-N13 -177°; C14 on C15 equatorial; C12 on C20 axial; hydrogen bond N10-H···O19 2.21 Å, 0.031
4: C5-C6-C7-F8 -9°; C6-C7-N10-C11 -59°; C7-N10-C11-C12 111°; N10-C11-C12-N13 72°; C14 on C15 equatorial; C12 on C20 axial, 0.052
5: C5-C6-C7-F8 76°; C6-C7-N10-C11 -64°; C7-N10-C11-C12 -88°; N10-C11-C12-N13 -178°; C14 on C15 equatorial; C12 on C20 axial; hydrogen bond N10-H···O19 2.17 Å, 0.069

**NC(=O)[C@H]1C[C@H]2CNCC[C@H]2[C@H](C(=O)O)C[C@@H]1Br**

1: H19-N1-C2-O3 -161°; N1-C2-C4-C5 118°; C11-C12-C13-O14 -71°; C12-C13-O15-H34 -180°; C5 on C6 equatorial; C12 on C11 axial, 0.000
2: H19-N1-C2-O3 -162°; N1-C2-C4-C5 110°; C11-C12-C13-O14 -29°; C12-C13-O15-H34 176°, 0.016
3: H19-N1-C2-O3 -163°; N1-C2-C4-C5 102°; C11-C12-C13-O14 143°; C12-C13-O15-H34 -178°; C5 on C6 axial; C12 on C11 equatorial, 0.039
4: H19-N1-C2-O3 -11°; N1-C2-C4-C5 109°; C11-C12-C13-O14 116°; C12-C13-O15-H34 -179°, 0.057
5: H19-N1-C2-O3 13°; N1-C2-C4-C5 -83°; C11-C12-C13-O14 -74°; C12-C13-O15-H34 -180°; C5 on C6 equatorial; C12 on C11 axial, 0.094

**NC(=O)[C@H]1C[C@H]2CNCC[C@@H]2[C@H](C(=O)O)C[C@H]1Br**

1: H19-N1-C2-O3 162°; N1-C2-C4-C5 -14°; C11-C12-C13-O14 -115°; C12-C13-O15-H34 -179°; C5 on C6 equatorial; C12 on C11 equatorial, 0.000
2: H19-N1-C2-O3 160°; N1-C2-C4-C5 -17°; C11-C12-C13-O14 8°; C12-C13-O15-H34 -179°; C5 on C6 equatorial; C12 on C11 equatorial, 0.028
3: H19-N1-C2-O3 -166°; N1-C2-C4-C5 170°; C11-C12-C13-O14 -113°; C12-C13-O15-H34 -179°; C5 on C6 equatorial; C12 on C11 equatorial, 0.051
4: H19-N1-C2-O3 -167°; N1-C2-C4-C5 169°; C11-C12-C13-O14 -114°; C12-C13-O15-H34 -179°; C5 on C6 equatorial; C12 on C11 equatorial, 0.083
5: H19-N1-C2-O3 -3°; N1-C2-C4-C5 168°; C11-C12-C13-O14 -103°; C12-C13-O15-H34 180°; C5 on C6 equatorial; C12 on C11 equatorial, 0.084